Calculated positions (Å), relaxed molecules. Atoms in no particular order

atom x y z
C1 -1.13 -3.26 -0.97
C2 0.43 0.65 -0.02
H3 -0.30 -3.95 -1.06
H4 0.94 -0.37 -1.92
H5 0.82 3.76 1.36
H6 -0.79 3.79 -0.60
H7 1.19 -2.09 -0.18
C8 1.63 2.58 -0.98
C9 0.55 -0.29 0.93
H10 0.76 -0.26 1.99
H11 1.68 3.67 -1.03
C12 -0.83 2.70 -0.56
H13 1.47 2.20 -1.98
H14 -1.22 -2.71 -1.91
C15 0.50 2.15 -0.04
H16 0.07 -3.77 1.46
C17 0.18 -0.35 -1.14
H18 -1.04 2.33 -1.56
H19 -1.67 -3.69 1.69
H20 -0.81 -0.30 -1.59
H21 -0.64 -2.42 2.35
H22 -0.03 2.37 2.05
C23 -0.78 -3.09 1.50
C24 -0.91 -2.31 0.20
C25 0.32 -1.45 -0.03
H26 -1.77 -1.64 0.28
H27 -2.04 -3.85 -0.84
H28 1.71 2.29 1.76
C29 0.77 2.67 1.37
H30 -1.65 2.41 0.10
H31 2.59 2.21 -0.62

Bonds of each atom but hydrogen, with their lengths:
C1: H3 1.08, H14 1.09, C24 1.52, H27 1.09
C2: C9 1.34, C15 1.50, C17 1.52
C8: H11 1.09, H13 1.08, C15 1.53, H31 1.09
C9: C2 1.34, H10 1.08, C25 1.52
C12: H6 1.09, C15 1.53, H18 1.09, H30 1.09
C15: C2 1.50, C8 1.53, C12 1.53, C29 1.53
C17: C2 1.52, H4 1.09, H20 1.09, C25 1.57
C23: H16 1.09, H19 1.09, H21 1.09, C24 1.52
C24: C1 1.52, C23 1.52, C25 1.52, H26 1.09
C25: H7 1.09, C9 1.52, C17 1.57, C24 1.52
C29: H5 1.09, C15 1.53, H22 1.09, H28 1.09

Double bond: C2=C9

SMILES: CC(C)[C@@H]1C=C(C(C)(C)C)C1

Atoms in the order of the SMILES: C1, C24, C23, C25, C9, C2, C15, C8, C12, C29, C17

atom x y z
C1 2.66 1.47 -0.16
N2 -1.55 0.08 -0.77
H3 2.48 -0.06 -1.63
N4 -0.55 0.67 -1.45
H5 -1.81 -2.42 1.23
C6 -1.13 -0.63 0.30
H7 -5.61 -0.97 0.11
C8 0.25 -0.50 0.32
C9 3.85 1.06 0.29
C10 0.55 0.32 -0.79
H11 4.36 1.59 1.08
C12 -3.46 -1.22 0.80
C13 -4.60 -1.08 0.42
H14 2.19 2.33 0.29
H15 0.93 -0.92 1.04
H16 -1.96 -0.99 2.23
C17 1.90 0.78 -1.25
C18 -2.07 -1.36 1.21
H19 4.34 0.19 -0.13
H20 -2.50 0.19 -1.06
H21 1.73 1.47 -2.08

Bonds of each atom but hydrogen, with their lengths:
C1: C9 1.34, H14 1.08, C17 1.50
N2: N4 1.35, C6 1.35, H20 1.00
N4: N2 1.35, C10 1.33
C6: N2 1.35, C8 1.39, C18 1.50
C8: C6 1.39, C10 1.41, H15 1.08
C9: C1 1.34, H11 1.08, H19 1.08
C10: N4 1.33, C8 1.41, C17 1.50
C12: C13 1.21, C18 1.46
C13: H7 1.06, C12 1.21
C17: C1 1.50, H3 1.09, C10 1.50, H21 1.09
C18: H5 1.09, C6 1.50, C12 1.46, H16 1.09

Double bond: C1=C9
Triple bond: C12#C13
Aromatic bonds: N2:N4, N2:C6, N4:C10, C6:C8, C8:C10

SMILES: C#CCc1cc(CC=C)n[nH]1

Atoms in the order of the SMILES: C13, C12, C18, C6, C8, C10, C17, C1, C9, N4, N2

atom x y z
O1 0.00 -2.14 0.45
H2 -0.25 -0.58 -2.30
C3 2.43 -1.26 -0.03
O4 -1.05 0.80 -0.97
C5 -1.02 0.98 1.37
H6 -1.13 0.80 -2.98
C7 -1.12 0.07 -2.18
C8 0.14 -0.96 0.20
H9 2.31 -2.06 -0.76
O10 -2.22 -0.75 0.27
H11 -1.03 0.37 2.28
H12 -1.94 -1.67 0.37
O13 1.29 -0.38 -0.08
C14 0.98 2.72 1.47
H15 -2.03 -0.53 -2.22
H16 1.77 3.43 1.51
C17 -1.05 0.02 0.18
C18 0.08 1.93 1.40
H19 -1.97 1.51 1.33
H20 2.53 -1.68 0.96
H21 3.28 -0.63 -0.28

Bonds of each atom but hydrogen, with their lengths:
O1: C8 1.21
C3: H9 1.09, O13 1.44, H20 1.08, H21 1.09
O4: C7 1.41, C17 1.39
C5: H11 1.10, C17 1.53, C18 1.45, H19 1.09
C7: H2 1.09, O4 1.41, H6 1.08, H15 1.09
C8: O1 1.21, O13 1.32, C17 1.54
O10: H12 0.97, C17 1.40
O13: C3 1.44, C8 1.32
C14: H16 1.06, C18 1.20
C17: O4 1.39, C5 1.53, C8 1.54, O10 1.40
C18: C5 1.45, C14 1.20

Double bond: O1=C8
Triple bond: C14#C18

SMILES: C#CC[C@@](O)(OC)C(=O)OC

Atoms in the order of the SMILES: C14, C18, C5, C17, O10, O4, C7, C8, O1, O13, C3

atom x y z
H1 0.84 1.32 -0.21
C2 2.38 -1.25 0.44
C3 -2.89 1.40 0.26
H4 3.16 -1.56 -0.27
O5 2.05 -2.32 1.31
C6 0.59 0.47 0.43
C7 -1.34 1.14 -1.58
C8 -3.51 2.12 -1.96
C9 -1.64 1.00 -0.23
C10 -2.28 1.71 -2.43
H11 -4.24 2.56 -2.63
H12 3.31 0.66 0.72
H13 0.88 -3.48 0.04
H14 -2.04 1.81 -3.48
C15 1.78 -3.54 0.64
C16 2.75 -0.06 1.31
O17 0.56 -1.37 -1.18
H18 -4.78 2.28 -0.23
H19 2.62 -3.82 0.00
C20 1.39 0.52 1.72
H21 -3.10 1.28 1.31
H22 0.92 -0.12 2.46
H23 1.66 -4.29 1.42
O24 -0.80 0.46 0.70
H25 1.46 1.53 2.13
C26 1.10 -0.80 -0.26
H27 -0.40 0.77 -1.97
C28 -3.82 1.96 -0.61
H29 3.36 -0.37 2.15

Bonds of each atom but hydrogen, with their lengths:
C2: H4 1.10, O5 1.42, C16 1.52, C26 1.53
C3: C9 1.40, H21 1.08, C28 1.39
O5: C2 1.42, C15 1.42
C6: H1 1.09, C20 1.52, O24 1.42, C26 1.53
C7: C9 1.39, C10 1.39, H27 1.08
C8: C10 1.38, H11 1.08, C28 1.39
C9: C3 1.40, C7 1.39, O24 1.36
C10: C7 1.39, C8 1.38, H14 1.08
C15: O5 1.42, H13 1.08, H19 1.09, H23 1.09
C16: C2 1.52, H12 1.09, C20 1.53, H29 1.08
O17: C26 1.21
C20: C6 1.52, C16 1.53, H22 1.09, H25 1.09
O24: C6 1.42, C9 1.36
C26: C2 1.53, C6 1.53, O17 1.21
C28: C3 1.39, C8 1.39, H18 1.08

Double bond: O17=C26
Aromatic bonds: C3:C9, C3:C28, C7:C9, C7:C10, C8:C10, C8:C28

SMILES: CO[C@@H]1CC[C@H](Oc2ccccc2)C1=O

Atoms in the order of the SMILES: C15, O5, C2, C16, C20, C6, O24, C9, C7, C10, C8, C28, C3, C26, O17

atom x y z
C1 0.09 1.03 1.31
C2 1.12 0.68 0.41
C3 -0.96 0.14 1.29
H4 2.04 1.21 0.25
O5 3.08 -0.31 -1.54
H6 -3.11 1.13 3.36
S7 1.93 -1.22 -1.44
H8 0.75 0.12 -3.00
H9 -0.02 -1.48 -2.79
S10 -0.70 -1.14 0.17
C11 -2.20 0.16 2.06
H12 0.10 1.89 1.96
C13 0.92 -0.95 -2.90
O14 -2.26 1.21 2.90
H15 1.48 -1.33 -3.75
O16 -3.07 -0.67 1.97
C17 0.81 -0.47 -0.28

Bonds of each atom but hydrogen, with their lengths:
C1: C2 1.41, C3 1.38, H12 1.08
C2: C1 1.41, H4 1.07, C17 1.38
C3: C1 1.38, S10 1.72, C11 1.46
O5: S7 1.47
S7: O5 1.47, C13 1.80, C17 1.78
S10: C3 1.72, C17 1.71
C11: C3 1.46, O14 1.35, O16 1.21
C13: S7 1.80, H8 1.09, H9 1.08, H15 1.09
O14: H6 0.97, C11 1.35
O16: C11 1.21
C17: C2 1.38, S7 1.78, S10 1.71

Double bonds: O5=S7, C11=O16
Aromatic bonds: C1:C2, C1:C3, C2:C17, C3:S10, S10:C17

SMILES: C[S@@](=O)c1ccc(C(=O)O)s1

Atoms in the order of the SMILES: C13, S7, O5, C17, C2, C1, C3, C11, O16, O14, S10

atom x y z
C1 -1.05 0.70 -0.27
H2 1.64 3.26 -2.92
H3 1.36 -1.25 -1.59
C4 1.06 0.82 -2.05
H5 0.12 -2.50 -0.06
C6 0.61 3.25 -2.54
H7 -1.34 2.77 -0.71
C8 -0.65 -1.75 0.17
H9 0.70 -2.93 1.94
H10 1.90 0.86 -2.74
H11 -0.32 -3.11 4.28
H12 -0.88 -1.43 4.14
N13 -0.81 -1.56 1.61
C14 -0.75 1.89 -0.91
H15 -1.87 0.66 0.44
H16 -1.60 -2.12 -0.22
H17 0.48 4.11 -1.89
C18 0.31 1.97 -1.82
C19 -0.05 -2.24 2.36
C20 -0.11 -2.14 3.85
C21 0.76 -0.37 -1.40
H22 -0.05 3.38 -3.40
H23 0.85 -1.81 4.24
C24 -0.30 -0.45 -0.51

Bonds of each atom but hydrogen, with their lengths:
C1: C14 1.38, H15 1.09, C24 1.39
C4: H10 1.09, C18 1.39, C21 1.39
C6: H2 1.10, H17 1.09, C18 1.50, H22 1.09
C8: H5 1.10, N13 1.46, H16 1.09, C24 1.51
N13: C8 1.46, C19 1.27
C14: C1 1.38, H7 1.08, C18 1.40
C18: C4 1.39, C6 1.50, C14 1.40
C19: H9 1.10, N13 1.27, C20 1.49
C20: H11 1.08, H12 1.09, C19 1.49, H23 1.09
C21: H3 1.08, C4 1.39, C24 1.39
C24: C1 1.39, C8 1.51, C21 1.39

Double bond: N13=C19
Aromatic bonds: C1:C14, C1:C24, C4:C18, C4:C21, C14:C18, C21:C24

SMILES: C/C=N/Cc1ccc(C)cc1

Atoms in the order of the SMILES: C20, C19, N13, C8, C24, C21, C4, C18, C6, C14, C1

atom x y z
H1 3.26 4.47 -0.89
C2 0.42 0.21 0.77
H3 0.34 -0.53 -0.02
C4 -2.69 -1.79 -0.25
H5 3.81 3.39 1.26
C6 -0.73 -3.11 -1.23
C7 2.28 1.90 1.08
C8 1.24 1.39 0.31
H9 0.90 -0.26 1.63
C10 -2.14 -0.40 -0.51
H11 0.13 -3.72 -0.96
H12 -1.35 -3.68 -1.92
H13 -3.34 -1.77 0.61
H14 -0.98 1.34 2.05
C15 -1.53 -2.73 -0.02
C16 2.70 3.61 -0.56
C17 0.92 2.02 -0.90
H18 -1.82 -2.87 2.07
C19 -0.95 0.67 1.19
H20 -0.39 -2.22 -1.77
O21 -1.85 0.01 -1.61
H22 0.10 1.63 -1.50
C23 3.01 3.00 0.65
H24 1.41 3.59 -2.27
H25 2.52 1.42 2.02
H26 -3.25 -2.09 -1.14
C27 1.65 3.12 -1.33
N28 -2.06 0.39 0.64
H29 -0.38 -3.81 1.38
C30 -1.23 -3.16 1.21

Bonds of each atom but hydrogen, with their lengths:
C2: H3 1.09, C8 1.51, H9 1.09, C19 1.50
C4: C10 1.52, H13 1.08, C15 1.51, H26 1.09
C6: H11 1.09, H12 1.09, C15 1.50, H20 1.10
C7: C8 1.39, C23 1.39, H25 1.08
C8: C2 1.51, C7 1.39, C17 1.40
C10: C4 1.52, O21 1.21, N28 1.40
C15: C4 1.51, C6 1.50, C30 1.34
C16: H1 1.08, C23 1.39, C27 1.39
C17: C8 1.40, H22 1.09, C27 1.39
C19: C2 1.50, H14 1.09, N28 1.27
O21: C10 1.21
C23: H5 1.08, C7 1.39, C16 1.39
C27: C16 1.39, C17 1.39, H24 1.08
N28: C10 1.40, C19 1.27
C30: C15 1.34, H18 1.08, H29 1.08

Double bonds: C10=O21, C15=C30, C19=N28
Aromatic bonds: C7:C8, C7:C23, C8:C17, C16:C23, C16:C27, C17:C27

SMILES: C=C(C)CC(=O)/N=C\Cc1ccccc1

Atoms in the order of the SMILES: C30, C15, C6, C4, C10, O21, N28, C19, C2, C8, C7, C23, C16, C27, C17